Calculated effects of one substituent (isolated molecules, 298.15 K, ±0.03 eV)

**Bond dissociation enthalpy**

substituent      molecule                       product                                bond dissociation enthalpy (eV)
tert-butyl       CN(C)c1cccc(C(C)(C)C)c1        CN(C)c1[c]c(C(C)(C)C)ccc1 + [H]        4.751
carbamoyl        CN(C)c1cccc(C(N)=O)c1          CN(C)c1[c]c(C(N)=O)ccc1 + [H]          4.790
4-methoxyphenyl  COc1ccc(-c2cccc(N(C)C)c2)cc1   COc1ccc(-c2[c]c(N(C)C)ccc2)cc1 + [H]   4.814
aminomethyl      CN(C)c1cccc(CN)c1              CN(C)c1[c]c(CN)ccc1 + [H]              4.817
H                CN(C)c1ccccc1                  CN(C)c1[c]cccc1 + [H]                  4.819
4-cyanophenyl    CN(C)c1cccc(-c2ccc(C#N)cc2)c1  CN(C)c1[c]c(-c2ccc(C#N)cc2)ccc1 + [H]  4.821
2-thienyl        CN(C)c1cccc(-c2cccs2)c1        CN(C)c1[c]c(-c2cccs2)ccc1 + [H]        4.822
acetoxy          CC(=O)Oc1cccc(N(C)C)c1         CC(=O)Oc1[c]c(N(C)C)ccc1 + [H]         4.828
mercapto         CN(C)c1cccc(S)c1               CN(C)c1[c]c(S)ccc1 + [H]               4.835
hydroxymethyl    CN(C)c1cccc(CO)c1              CN(C)c1[c]c(CO)ccc1 + [H]              4.837
amino            CN(C)c1cccc(N)c1               CN(C)c1[c]c(N)ccc1 + [H]               4.855
hydroxy          CN(C)c1cccc(O)c1               CN(C)c1[c]c(O)ccc1 + [H]               4.876
chloro           CN(C)c1cccc(Cl)c1              CN(C)c1[c]c(Cl)ccc1 + [H]              4.902
methylsulfonyl   CN(C)c1cccc(S(C)(=O)=O)c1      CN(C)c1[c]c(S(C)(=O)=O)ccc1 + [H]      4.904
nitro            CN(C)c1cccc([N+](=O)[O-])c1    CN(C)c1[c]c([N+](=O)[O-])ccc1 + [H]    4.947

**Proton affinity**

substituent      molecule                 product                      proton affinity (eV)
nitro            O=[N+]([O-])c1nccc(O)n1  O=[N+]([O-])c1nc(O)cc[nH+]1  8.902
trifluoromethyl  Oc1ccnc(C(F)(F)F)n1      Oc1cc[nH+]c(C(F)(F)F)n1      9.036
chloro           Oc1ccnc(Cl)n1            Oc1cc[nH+]c(Cl)n1            9.210
methylsulfonyl   CS(=O)(=O)c1nccc(O)n1    CS(=O)(=O)c1nc(O)cc[nH+]1    9.235
bromo            Oc1ccnc(Br)n1            Oc1cc[nH+]c(Br)n1            9.254
carboxy          O=C(O)c1nccc(O)n1        O=C(O)c1nc(O)cc[nH+]1        9.342
H                Oc1ccncn1                Oc1cc[nH+]cn1                9.394
mercapto         Oc1ccnc(S)n1             Oc1cc[nH+]c(S)n1             9.413
ethynyl          C#Cc1nccc(O)n1           C#Cc1nc(O)cc[nH+]1           9.465
acetyl           CC(=O)c1nccc(O)n1        CC(=O)c1nc(O)cc[nH+]1        9.589
carbamoyl        NC(=O)c1nccc(O)n1        NC(=O)c1nc(O)cc[nH+]1        9.622
methoxycarbonyl  COC(=O)c1nccc(O)n1       COC(=O)c1nc(O)cc[nH+]1       9.623
acetoxy          CC(=O)Oc1nccc(O)n1       CC(=O)Oc1nc(O)cc[nH+]1       9.626
amino            Nc1nccc(O)n1             Nc1nc(O)cc[nH+]1             9.668
ethyl            CCc1nccc(O)n1            CCc1nc(O)cc[nH+]1            9.672
methoxy          COc1nccc(O)n1            COc1nc(O)cc[nH+]1            9.672
phenyl           Oc1ccnc(-c2ccccc2)n1     Oc1cc[nH+]c(-c2ccccc2)n1     9.707
isopropyl        CC(C)c1nccc(O)n1         CC(C)c1nc(O)cc[nH+]1         9.718
tert-butyl       CC(C)(C)c1nccc(O)n1      CC(C)(C)c1nc(O)cc[nH+]1      9.797
dimethylamino    CN(C)c1nccc(O)n1         CN(C)c1nc(O)cc[nH+]1         9.951